# Computed conformers (gas phase, atoms numbered as in the SMILES, hydrogens last, machine-learned potential, ±0.4 kJ/mol)

## CC[C@H]1CCCC[C@@H]1Cc1ccccc1

| conformer | shape | energy above the lowest (kJ/mol) |
| --- | --- | --- |
| 1 | C1-C2-C3-C4 -71°; C7-C8-C9-C10 60°; C8-C9-C10-C11 -107°; C2 on C3 equatorial; C9 on C8 equatorial | 0.0 |
| 2 | C1-C2-C3-C4 56°; C7-C8-C9-C10 58°; C8-C9-C10-C11 70°; C2 on C3 equatorial; C9 on C8 equatorial | 1.3 |
| 3 | C1-C2-C3-C4 136°; C7-C8-C9-C10 57°; C8-C9-C10-C11 -109°; C2 on C3 equatorial; C9 on C8 equatorial | 5.8 |
| 4 | C1-C2-C3-C4 60°; C7-C8-C9-C10 172°; C8-C9-C10-C11 -72°; C2 on C3 axial; C9 on C8 axial | 6.7 |
| 5 | C1-C2-C3-C4 62°; C7-C8-C9-C10 60°; C8-C9-C10-C11 -110°; C2 on C3 axial; C9 on C8 axial | 7.2 |

## CC[C@H]1CCCC[C@@H]1F

| conformer | shape | energy above the lowest (kJ/mol) |
| --- | --- | --- |
| 1 | C1-C2-C3-C4 63°; C2 on C3 equatorial; F9 on C8 equatorial | 0.0 |
| 2 | C1-C2-C3-C4 -62°; C2 on C3 equatorial; F9 on C8 equatorial | 2.5 |
| 3 | C1-C2-C3-C4 162°; C2 on C3 equatorial; F9 on C8 equatorial | 4.1 |
| 4 | C1-C2-C3-C4 173°; C2 on C3 axial; F9 on C8 axial | 7.2 |
| 5 | C1-C2-C3-C4 -55°; C2 on C3 axial; F9 on C8 axial | 21.3 |

## CC[C@H]1CCCC[C@H]1N

| conformer | shape | energy above the lowest (kJ/mol) |
| --- | --- | --- |
| 1 | C1-C2-C3-C4 178°; C7-C8-N9-H25 -173°; C2 on C3 equatorial; N9 on C8 axial | 0.0 |
| 2 | C1-C2-C3-C4 66°; C7-C8-N9-H25 -61°; C2 on C3 equatorial; N9 on C8 axial | 4.3 |
| 3 | C1-C2-C3-C4 60°; C7-C8-N9-H25 -177°; C2 on C3 axial; N9 on C8 equatorial | 5.0 |
| 4 | C1-C2-C3-C4 137°; C7-C8-N9-H25 57°; C2 on C3 axial; N9 on C8 equatorial | 11.1 |
| 5 | C1-C2-C3-C4 -48°; C7-C8-N9-H25 -55°; C2 on C3 equatorial; N9 on C8 axial | 12.1 |